Bonds broken and formed, calculated (isolated molecules, 298.15 K, bond dissociation enthalpies in kJ/mol, from a machine-learned potential, ±3 kJ/mol)

CC(=O)OC(CN(C)C)c1ccccc1 + [H][H] → CC(=O)OCc1ccccc1 + CN(C)C
Broken: C-C in CC(=O)OC(CN(C)C)c1ccccc1 290.0, H-H in [H][H] 435.4
Formed: C-H in CC(=O)OCc1ccccc1 360.7, C-H in CN(C)C 386.8
ΔH = 725.4 - 747.5 = -22.1 kJ/mol